Computed bond dissociation enthalpy by substituent (gas phase, 298.15 K, ±0.5 kcal/mol):

{"substituent": "phenyl", "molecule": "c1ccc(C2CCCCN2)cc1", "product": "c1ccc([C]2CCCCN2)cc1 + [H]", "bond_dissociation_enthalpy_kcal_per_mol": 82.5}
{"substituent": "methylthio", "molecule": "CSC1CCCCN1", "product": "CS[C]1CCCCN1 + [H]", "bond_dissociation_enthalpy_kcal_per_mol": 88.2}
{"substituent": "hydroxymethyl", "molecule": "OCC1CCCCN1", "product": "OC[C]1CCCCN1 + [H]", "bond_dissociation_enthalpy_kcal_per_mol": 90.7}
{"substituent": "cyclopropyl", "molecule": "C1CCC(C2CC2)NC1", "product": "C1CC[C](C2CC2)NC1 + [H]", "bond_dissociation_enthalpy_kcal_per_mol": 90.8}
{"substituent": "aminomethyl", "molecule": "NCC1CCCCN1", "product": "NC[C]1CCCCN1 + [H]", "bond_dissociation_enthalpy_kcal_per_mol": 91.5}
{"substituent": "H", "molecule": "C1CCNCC1", "product": "[CH]1CCCCN1 + [H]", "bond_dissociation_enthalpy_kcal_per_mol": 91.9}
{"substituent": "acetamido", "molecule": "CC(=O)NC1CCCCN1", "product": "CC(=O)N[C]1CCCCN1 + [H]", "bond_dissociation_enthalpy_kcal_per_mol": 93.1}
{"substituent": "bromo", "molecule": "BrC1CCCCN1", "product": "Br[C]1CCCCN1 + [H]", "bond_dissociation_enthalpy_kcal_per_mol": 96.6}

{"substituent": "hydroxy", "molecule": "Oc1cc(C(F)(F)F)n[nH]1", "product": "OC1=CC(C(F)(F)F)=N[N]1 + [H]", "bond_dissociation_enthalpy_kcal_per_mol": 96.7}
{"substituent": "methylthio", "molecule": "CSc1cc(C(F)(F)F)n[nH]1", "product": "CSC1=CC(C(F)(F)F)=N[N]1 + [H]", "bond_dissociation_enthalpy_kcal_per_mol": 98.1}
{"substituent": "mercapto", "molecule": "FC(F)(F)c1cc(S)[nH]n1", "product": "FC(F)(F)C1=N[N]C(S)=C1 + [H]", "bond_dissociation_enthalpy_kcal_per_mol": 99.8}
{"substituent": "cyclopropyl", "molecule": "FC(F)(F)c1cc(C2CC2)[nH]n1", "product": "FC(F)(F)C1=N[N]C(C2CC2)=C1 + [H]", "bond_dissociation_enthalpy_kcal_per_mol": 102.5}
{"substituent": "acetoxy", "molecule": "CC(=O)Oc1cc(C(F)(F)F)n[nH]1", "product": "CC(=O)OC1=CC(C(F)(F)F)=N[N]1 + [H]", "bond_dissociation_enthalpy_kcal_per_mol": 104.1}
{"substituent": "bromo", "molecule": "FC(F)(F)c1cc(Br)[nH]n1", "product": "FC(F)(F)C1=N[N]C(Br)=C1 + [H]", "bond_dissociation_enthalpy_kcal_per_mol": 106.3}
{"substituent": "ethynyl", "molecule": "C#Cc1cc(C(F)(F)F)n[nH]1", "product": "C#CC1=CC(C(F)(F)F)=N[N]1 + [H]", "bond_dissociation_enthalpy_kcal_per_mol": 106.7}
{"substituent": "formyl", "molecule": "O=Cc1cc(C(F)(F)F)n[nH]1", "product": "O=CC1=CC(C(F)(F)F)=N[N]1 + [H]", "bond_dissociation_enthalpy_kcal_per_mol": 114.6}

{"substituent": "cyclopropyl", "molecule": "CSC(NC(=O)c1ccccc1)C1CC1", "product": "CSC(NC(=O)c1[c]cccc1)C1CC1 + [H]", "bond_dissociation_enthalpy_kcal_per_mol": 110.6}
{"substituent": "tert-butyl", "molecule": "CSC(NC(=O)c1ccccc1)C(C)(C)C", "product": "CSC(NC(=O)c1[c]cccc1)C(C)(C)C + [H]", "bond_dissociation_enthalpy_kcal_per_mol": 110.7}
{"substituent": "hydroxymethyl", "molecule": "CSC(CO)NC(=O)c1ccccc1", "product": "CSC(CO)NC(=O)c1[c]cccc1 + [H]", "bond_dissociation_enthalpy_kcal_per_mol": 111.0}
{"substituent": "hydroxy", "molecule": "CSC(O)NC(=O)c1ccccc1", "product": "CSC(O)NC(=O)c1[c]cccc1 + [H]", "bond_dissociation_enthalpy_kcal_per_mol": 111.0}
{"substituent": "bromo", "molecule": "CSC(Br)NC(=O)c1ccccc1", "product": "CSC(Br)NC(=O)c1[c]cccc1 + [H]", "bond_dissociation_enthalpy_kcal_per_mol": 111.0}
{"substituent": "cyano", "molecule": "CSC(C#N)NC(=O)c1ccccc1", "product": "CSC(C#N)NC(=O)c1[c]cccc1 + [H]", "bond_dissociation_enthalpy_kcal_per_mol": 111.3}
{"substituent": "acetoxy", "molecule": "CSC(NC(=O)c1ccccc1)OC(C)=O", "product": "CSC(NC(=O)c1[c]cccc1)OC(C)=O + [H]", "bond_dissociation_enthalpy_kcal_per_mol": 111.3}
{"substituent": "carbamoyl", "molecule": "CSC(NC(=O)c1ccccc1)C(N)=O", "product": "CSC(NC(=O)c1[c]cccc1)C(N)=O + [H]", "bond_dissociation_enthalpy_kcal_per_mol": 111.4}